# Geometry (computed, gas phase, Å, at the energy minimum)

15
C4H7N3O
H -2.0447 0.2189 -0.7628
H -0.0800 -1.9909 -0.0443
O -0.9625 -0.7945 -2.2133
H -0.1954 -0.2090 -2.1799
C 0.4185 0.0412 0.3468
H -1.1250 -1.1831 1.1222
C 0.8781 0.6762 1.4725
H 2.3107 2.2561 1.5075
H -2.3532 -1.5102 -0.9499
N 1.7579 1.5881 1.0014
C -0.5853 -1.0510 0.1836
C -1.5713 -0.7529 -0.9417
N 1.0413 0.6069 -0.7300
N 1.8505 1.5450 -0.3295
H 0.6604 0.5592 2.5173

Structure: OCCc1c[nH]nn1

20
C7H10N2S
H -1.5440 -1.3966 3.2978
C -0.2210 -1.2901 1.6076
N 0.8004 0.3037 4.5013
H 1.1739 -0.7042 -2.9179
H 0.4738 -2.0933 1.8187
C -0.4447 0.5623 -2.3805
H -1.4966 2.3772 -2.4422
C 0.0303 -0.1189 3.7498
C -0.9243 -0.6631 2.7796
C -0.4443 -0.9018 0.3505
H 2.6134 -0.0027 -1.2236
C 0.7710 -0.2336 -2.0196
S 0.2490 -1.7203 -1.0301
C -0.5852 1.8688 -2.1636
H 0.2121 2.4582 -1.7348
H -1.1197 -0.0797 0.1348
H -1.5786 0.1414 2.4458
N 1.7988 0.5641 -1.4145
H -1.2471 -0.0072 -2.8323
H 1.4828 0.9359 -0.5268

Structure: C=C[C@@H](N)S/C=C/CC#N